**Computed reaction enthalpies from bond strengths (isolated molecules, 298.15 K, bond dissociation enthalpies in kJ/mol, ±1.8 kJ/mol)**

N=CC1CC1 + hydrogen chloride (Cl) → N=CC1CC1Cl + hydrogen ([H][H])
Broken: C-H in N=CC1CC1 456, Cl-H in hydrogen chloride (Cl) 431
Formed: C-Cl in N=CC1CC1Cl 384, H-H in hydrogen ([H][H]) 435
ΔH = 887 - 819 = 68 kJ/mol

COC(NC(=O)c1ccccc1)C(C)C + hydrogen ([H][H]) → methane (C) + CCC(NC(=O)c1ccccc1)OC
Broken: C-C in COC(NC(=O)c1ccccc1)C(C)C 374, H-H in hydrogen ([H][H]) 435
Formed: C-H in methane (C) 438, C-H in CCC(NC(=O)c1ccccc1)OC 418
ΔH = 809 - 856 = -47 kJ/mol

CSSCCl + water (O) → CSSC(O)Cl + hydrogen ([H][H])
Broken: C-H in CSSCCl 391, O-H in water (O) 496
Formed: C-O in CSSC(O)Cl 386, H-H in hydrogen ([H][H]) 435
ΔH = 887 - 821 = 66 kJ/mol